Isomers, computed (gas phase, 298.15 K)

**C7H10O3 (±0.5 kcal/mol)**

isomer: ΔH relative to the lowest isomer listed (kcal/mol)
O=C(O)CCC#CCCO: 0.0
COCC#CCOC(C)=O: 25.3

**C14H18N2O3S2 (±0.3 kcal/mol)**

C=C(OC)c1cccc(NS(=O)(=O)[C@@]23CSCC[C@@H]2N3)c1: 0.0
C=C(OC)c1cccc(NS(=O)(=O)[C@@]23CSCC[C@H]2N3)c1: 33.4

**C10H13NO2 (±0.2 kcal/mol)**

OCC/C=C\[C@@H](O)c1ccncc1: 0.0
OCC/C=C/[C@@H](O)c1ccncc1: 1.1

**C6H7ClO2 (±0.19 kcal/mol)**

C=C/C=C(\O)C(=O)CCl: 0.0
C=C/C=C(/O)C(=O)CCl: 4.8

**C14H9FN2O (±0.8 kcal/mol)**

Fc1ccc(-c2nccc(-c3ccco3)n2)cc1: 0.0
Fc1ccc(-c2cc(-c3ccncc3)no2)cc1: 21.9
Fc1ccc(-c2cc(-c3ccncc3)on2)cc1: 22.1

**C12H21NO (±0.2 kcal/mol)**

CO[C@@H]1CN[C@@]23CCC[C@@H]2CCC[C@@H]13: 0.0
CO[C@@H]1CN[C@@]23CCC[C@H]2CCC[C@@H]13: 2.1
CO[C@@H]1CN[C@@]23CCC[C@H]2CCC[C@H]13: 25.0
CO[C@@H]1CN[C@]23CCC[C@@H]2CCC[C@@H]13: 25.2

**C9H6F2N4OS (±0.7 kcal/mol)**

O=C(Nc1nnsn1)c1ccccc1C(F)F: 0.0
O=C(c1cc(Nc2cncnc2)ns1)C(F)F: 7.2

**C7H9F3O (±0.5 kcal/mol)**

CCC(=O)/C=C/CC(F)(F)F: 0.0
CC(=O)C/C=C/CC(F)(F)F: 0.4
C=C(/C=C/CC)OC(F)(F)F: 14.8
C=C[C@@H]1CC[C@H]1OC(F)(F)F: 21.1
C[C@@]1(OC(F)(F)F)C[C@@H]2C[C@@H]21: 26.0
O[C@@H](/C=C/C1CC1)C(F)(F)F: 26.9
C=CCOC/C=C/C(F)(F)F: 31.6
CO[C@@H]1C[C@@H]1/C=C/C(F)(F)F: 35.9